Reaction enthalpies from bond strengths (calculated, isolated molecules, 298.15 K, bond dissociation enthalpies in kcal/mol, ±0.5 kcal/mol)

C#Cc1cnccc1S + chlorine, ClCl → chloroacetylene, C#CCl + Sc1ccncc1Cl
Broken: C-C in C#Cc1cnccc1S 141.4, Cl-Cl in chlorine, ClCl 57.8
Formed: C-Cl in chloroacetylene, C#CCl 109.6, C-Cl in Sc1ccncc1Cl 97.0
ΔH = 199.2 - 206.6 = -7.4 kcal/mol

C=CC1CCCCC1C + hydrogen chloride, Cl → C=CC1CCCC(Cl)C1C + hydrogen, [H][H]
Broken: C-H in C=CC1CCCCC1C 99.1, Cl-H in hydrogen chloride, Cl 103.0
Formed: C-Cl in C=CC1CCCC(Cl)C1C 85.7, H-H in hydrogen, [H][H] 104.1
ΔH = 202.1 - 189.8 = 12.3 kcal/mol

OCCCC1CC1 + hydrogen sulfide, S → mercaptocyclopropane, SC1CC1 + 1-propanol, CCCO
Broken: C-C in OCCCC1CC1 98.4, S-H in hydrogen sulfide, S 90.9
Formed: C-S in mercaptocyclopropane, SC1CC1 83.5, C-H in 1-propanol, CCCO 101.5
ΔH = 189.3 - 185.0 = 4.3 kcal/mol